Computed electron affinities of radicals (gas phase, 298.15 K, ±2 kJ/mol)

radical                     anion                        electron affinity (kJ/mol)
[CH2]S(=O)(=O)c1ccnc(CN)n1  [CH2-]S(=O)(=O)c1ccnc(CN)n1  267